Dissociation curves of CP(C)/C=N/O and c1ccncc1 (pyridine), C···C (computed, isolated molecules, molecules kept rigid in the shapes that they have in contact, zero with the same shapes far apart, machine-learned potential, ±0.4 kJ/mol)

distance (Å)  energy (kJ/mol)
2.99          -10
3.19          -18
3.39          -20
3.59          -19
3.79          -17
4.09          -13
4.39          -10
4.89          -6
5.39          -4
6.39          -2
7.39          -1
9.39          0